# Conformers (calculated, isolated molecules, atoms numbered as in the SMILES, hydrogens last, ±0.4 kJ/mol)

## CC#C[C@@H](CNC(C)=O)N=O

conformer  shape                                                                       energy above the lowest (kJ/mol)
1          C3-C4-C5-N6 -174°; C4-C5-N6-C7 75°; C5-N6-C7-C8 -176°; C3-C4-N10-O11 -118°  0.0
2          C3-C4-C5-N6 54°; C4-C5-N6-C7 -109°; C5-N6-C7-C8 172°; C3-C4-N10-O11 112°    4.1
3          C3-C4-C5-N6 -59°; C4-C5-N6-C7 -77°; C5-N6-C7-C8 173°; C3-C4-N10-O11 124°    4.5
4          C3-C4-C5-N6 -59°; C4-C5-N6-C7 -79°; C5-N6-C7-C8 174°; C3-C4-N10-O11 124°    5.2
5          C3-C4-C5-N6 55°; C4-C5-N6-C7 102°; C5-N6-C7-C8 -171°; C3-C4-N10-O11 123°    6.8

## CC[C@@H]1C[C@H](C(F)(F)F)C(=O)O1

conformer  shape                                energy above the lowest (kJ/mol)
1          C1-C2-C3-C4 -180°; C4-C5-C6-F7 -63°  0.0
2          C1-C2-C3-C4 -65°; C4-C5-C6-F7 175°   0.9
3          C1-C2-C3-C4 60°; C4-C5-C6-F7 175°    2.9

## O=C(O)[C@@H](C[C@@H]1CO1)c1ccco1

conformer  shape                                                                                       energy above the lowest (kJ/mol)
1          O1-C2-O3-H14 -1°; O1-C2-C4-C5 -3°; C2-C4-C5-C6 -176°; C4-C5-C6-C7 137°; C2-C4-C9-C10 120°   0.0
2          O1-C2-O3-H14 -1°; O1-C2-C4-C5 -8°; C2-C4-C5-C6 -176°; C4-C5-C6-C7 -93°; C2-C4-C9-C10 119°   3.8
3          O1-C2-O3-H14 0°; O1-C2-C4-C5 -120°; C2-C4-C5-C6 -175°; C4-C5-C6-C7 137°; C2-C4-C9-C10 107°  4.5
4          O1-C2-O3-H14 1°; O1-C2-C4-C5 -82°; C2-C4-C5-C6 -176°; C4-C5-C6-C7 -92°; C2-C4-C9-C10 -36°   5.5
5          O1-C2-O3-H14 -2°; O1-C2-C4-C5 -12°; C2-C4-C5-C6 -65°; C4-C5-C6-C7 -87°; C2-C4-C9-C10 116°   6.1

## O=C(O)[C@@H](C[C@H]1CO1)c1ccco1

conformer  shape                                                                                       energy above the lowest (kJ/mol)
1          O1-C2-O3-H14 -1°; O1-C2-C4-C5 -12°; C2-C4-C5-C6 -66°; C4-C5-C6-C7 -136°; C2-C4-C9-C10 117°  0.0
2          O1-C2-O3-H14 1°; O1-C2-C4-C5 -96°; C2-C4-C5-C6 66°; C4-C5-C6-C7 89°; C2-C4-C9-C10 -14°      4.7
3          O1-C2-O3-H14 4°; O1-C2-C4-C5 -115°; C2-C4-C5-C6 62°; C4-C5-C6-C7 -145°; C2-C4-C9-C10 -12°   4.9
4          O1-C2-O3-H14 -1°; O1-C2-C4-C5 -1°; C2-C4-C5-C6 71°; C4-C5-C6-C7 91°; C2-C4-C9-C10 136°      5.4
5          O1-C2-O3-H14 -2°; O1-C2-C4-C5 -13°; C2-C4-C5-C6 -179°; C4-C5-C6-C7 90°; C2-C4-C9-C10 113°   5.7